## Reaction enthalpies from bond strengths, calculated (isolated molecules, 298.15 K, bond dissociation enthalpies in kcal/mol, ±0.5 kcal/mol)

O=[N+]([O-])C=CCOO + [H][H] -> O=[NH+][O-] + C=CCOO; broken N-C in O=[N+]([O-])C=CCOO 71.5, H-H in [H][H] 104.1; formed N-H in O=[NH+][O-] 70.4, C-H in C=CCOO 111.5; ΔH 175.6 - 181.9 = -6.3 kcal/mol